Reaction energies (computed, gas phase, 298.15 K, ±0.6 kcal/mol)

| reaction | reaction enthalpy (kcal/mol) | Gibbs energy of reaction (kcal/mol) |
| --- | --- | --- |
| N#CC(O)CNC[N+](=O)[O-] -> O=CCNC[N+](=O)[O-] + hydrogen cyanide, C#N | 14.5 | 3.3 |
| O=CCNC(Cl)[N+](=O)[O-] + hydrogen chloride, Cl -> O=CCNC[N+](=O)[O-] + chlorine, ClCl | 24.6 | 23.8 |
| O=[N+]([O-])C(Cl)NCC(F)(F)F + hydrogen chloride, Cl -> O=[N+]([O-])CNCC(F)(F)F + chlorine, ClCl | 24.6 | 23.8 |
| NCNCC(F)(F)F + 2 water, O -> O=[N+]([O-])CNCC(F)(F)F + 3 hydrogen, [H][H] | 103.3 | 99.9 |
| methylcyclopropane, CC1CC1 + CNC[N+](=O)[O-] -> O=[N+]([O-])CNCC1CC1 + methane, C | -5.4 | -3.1 |
| O=[N+]([O-])CNCC1(Cl)CC1 + hydrogen chloride, Cl -> O=[N+]([O-])CNCC1CC1 + chlorine, ClCl | 28.8 | 28.0 |
| NCNCF + 2 water, O -> O=[N+]([O-])CNCF + 3 hydrogen, [H][H] | 105.5 | 101.9 |
| O=[N+]([O-])C(Cl)NCF + hydrogen chloride, Cl -> O=[N+]([O-])CNCF + chlorine, ClCl | 22.9 | 22.1 |